Reaction enthalpies from bond strengths (computed, isolated molecules, 298.15 K, bond dissociation enthalpies in kcal/mol, machine-learned potential, ±0.6 kcal/mol):

Brc1ccccc1-c1ccccc1 + F → Fc1ccccc1Br + c1ccccc1
Broken: C-C in Brc1ccccc1-c1ccccc1 116.9, F-H in F 136.3
Formed: C-F in Fc1ccccc1Br 125.5, C-H in c1ccccc1 112.6
ΔH = 253.2 - 238.1 = 15.1 kcal/mol

CS(=O)(=O)c1nc2ccc(C(=O)O)cc2[nH]1 + Cl → CS(=O)(=O)c1nc2ccc(Cl)cc2[nH]1 + O=CO
Broken: C-C in CS(=O)(=O)c1nc2ccc(C(=O)O)cc2[nH]1 107.3, Cl-H in Cl 103.0
Formed: C-Cl in CS(=O)(=O)c1nc2ccc(Cl)cc2[nH]1 96.7, C-H in O=CO 98.4
ΔH = 210.3 - 195.1 = 15.2 kcal/mol

COC1CC(=O)NC1=O + N → CON + O=C1CCC(=O)N1
Broken: O-C in COC1CC(=O)NC1=O 78.3, N-H in N 107.2
Formed: O-N in CON 55.3, C-H in O=C1CCC(=O)N1 95.0
ΔH = 185.5 - 150.3 = 35.2 kcal/mol

C=CC[SiH2]c1ccc([N+](=O)[O-])cc1 + [H][H] → O=[NH+][O-] + C=CC[SiH2]c1ccccc1
Broken: N-C in C=CC[SiH2]c1ccc([N+](=O)[O-])cc1 73.2, H-H in [H][H] 104.1
Formed: N-H in O=[NH+][O-] 70.4, C-H in C=CC[SiH2]c1ccccc1 112.4
ΔH = 177.3 - 182.8 = -5.5 kcal/mol